Molecules relaxed and distorted, calculated positions (Å). Atoms in the order of the SMILES, hydrogens last

# O=C(O)[C@@H](NCF)[N+](=O)[O-]

Relaxed:
Positions:
O1 -1.03 -0.16 -2.09
C2 -0.07 -0.59 -1.50
O3 0.86 -1.38 -2.02
C4 0.25 -0.26 -0.05
N5 -0.71 0.64 0.50
C6 -0.22 1.72 1.25
F7 0.54 2.60 0.47
N8 0.21 -1.56 0.74
O9 0.94 -1.63 1.71
O10 -0.59 -2.41 0.38
H11 0.59 -1.59 -2.93
H12 1.27 0.09 0.04
H13 -1.43 0.86 -0.17
H14 0.44 1.37 2.04
H15 -1.05 2.29 1.65

0.81 eV higher:
Positions:
O1 -1.03 -0.12 -2.02
C2 -0.12 -0.57 -1.40
O3 0.86 -1.40 -2.04
C4 0.28 -0.25 -0.03
N5 -0.74 0.65 0.54
C6 -0.27 1.77 1.22
F7 0.51 2.66 0.45
N8 0.22 -1.51 0.74
O9 1.00 -1.61 1.72
O10 -0.60 -2.36 0.34
H11 0.64 -1.62 -2.91
H12 1.34 0.14 -0.04
H13 -1.39 0.78 -0.18
H14 0.48 1.37 2.05
H15 -1.05 2.28 1.62

# C/N=C(/C=O)CC(C)(C)C

Relaxed:
Positions:
C1 0.07 -2.79 -0.59
N2 1.27 -1.98 -0.58
C3 1.33 -0.89 0.08
C4 2.69 -0.26 0.03
O5 3.03 0.68 0.71
C6 0.28 -0.20 0.92
C7 -0.58 0.84 0.17
C8 0.30 1.88 -0.51
C9 -1.45 0.16 -0.88
C10 -1.47 1.52 1.20
H11 0.36 -3.82 -0.36
H12 -0.71 -2.48 0.10
H13 -0.34 -2.79 -1.60
H14 3.37 -0.76 -0.68
H15 -0.38 -0.94 1.38
H16 0.81 0.31 1.73
H17 0.98 2.35 0.20
H18 0.90 1.44 -1.31
H19 -0.32 2.66 -0.96
H20 -2.07 0.90 -1.39
H21 -0.85 -0.35 -1.64
H22 -2.12 -0.57 -0.43
H23 -2.12 2.25 0.72
H24 -2.10 0.80 1.72
H25 -0.87 2.05 1.95

0.39 eV higher:
Positions:
C1 0.06 -2.76 -0.61
N2 1.25 -1.98 -0.59
C3 1.33 -0.91 0.09
C4 2.68 -0.22 0.04
O5 3.01 0.69 0.75
C6 0.32 -0.24 0.94
C7 -0.59 0.83 0.14
C8 0.31 1.88 -0.48
C9 -1.46 0.16 -0.90
C10 -1.48 1.52 1.23
H11 0.33 -3.83 -0.40
H12 -0.72 -2.51 0.12
H13 -0.33 -2.81 -1.58
H14 3.33 -0.75 -0.68
H15 -0.37 -0.93 1.40
H16 0.79 0.27 1.71
H17 0.99 2.35 0.22
H18 0.91 1.47 -1.28
H19 -0.36 2.66 -0.98
H20 -2.06 0.90 -1.39
H21 -0.84 -0.37 -1.61
H22 -2.10 -0.56 -0.42
H23 -2.12 2.29 0.73
H24 -2.09 0.82 1.72
H25 -0.88 2.04 1.95